Proton affinities of COc1ccc(C(F)Cl)cc1, calculated (isolated molecules, 298.15 K, from a machine-learned potential, ±2 kJ/mol):

ion formed,atom,proton affinity (kJ/mol)
C[OH+]c1ccc(C(F)Cl)cc1,O,766.2